# Geometry and vibrations (calculated, isolated molecules, Å, at the energy minimum)

## CN(C)CC(=O)c1ccc(F)cc1, C10H12FNO

25
C10H12FNO
F 1.8754 1.3570 4.3254
C 0.5544 1.4312 2.3921
H -0.9497 1.8973 -3.0996
H 0.1930 -0.9010 -3.2304
O -0.2078 -2.5772 -0.0841
H -2.1096 -0.2164 -0.4740
H -1.6495 -1.4386 -1.6771
H -0.5895 1.3067 0.5880
C 0.5408 -0.1663 -2.4892
C 0.2197 -0.6063 1.1351
C -1.2626 -0.6627 -1.0016
C 1.0162 -1.2966 2.0529
C -0.0030 0.7606 1.3106
H 2.2003 -1.1540 3.8545
C 1.3343 0.7146 3.2810
H 1.2545 -0.6584 -1.8305
C 1.5816 -0.6407 3.1339
C -0.3846 -1.3785 0.0134
H 1.1771 -2.3540 1.9024
H -2.2828 1.5357 -1.9965
H 1.0553 0.6383 -3.0107
C -1.4790 1.0967 -2.5861
H 0.3988 2.4878 2.5482
N -0.5573 0.3897 -1.7141
H -1.9261 0.4352 -3.3436

Frequencies (harmonic, cm-1): 30, 48, 77, 100, 146, 197, 257, 263, 297, 318, 361, 386, 407, 420, 434, 488, 512, 582, 639, 661, 712, 751, 829, 843, 856, 890, 967, 992, 1002, 1033, 1060, 1071, 1088, 1114, 1123, 1171, 1176, 1205, 1269, 1285, 1307, 1322, 1322, 1333, 1387, 1442, 1446, 1472, 1491, 1493, 1504, 1508, 1518, 1548, 1638, 1651, 1736, 2949, 2956, 2971, 3058, 3076, 3084, 3124, 3130, 3208, 3212, 3220, 3226
Zero-point energy: 127.8 kcal/mol
Entropy at 298.15 K (vibrations below 60 cm^-1 counted as 60): 460.4 J/(mol K)
Rotational constants (GHz): 1.570, 0.434, 0.370

## OB(O)[C@H]1C=N1, C2H4BNO2

10
C2H4BNO2
B 0.8201 -0.2471 -0.1862
N -1.5087 -0.1110 1.0701
H -2.3952 1.0261 -0.5684
O 2.0603 0.2466 -0.4379
H -0.3510 -1.7917 -0.2393
H 0.0896 1.4827 1.1489
C -0.2304 0.6618 0.5191
C -1.6290 0.6636 0.0987
H 2.6271 -0.4061 -0.8542
O 0.5171 -1.5249 -0.5508

Frequencies (harmonic, cm-1): 90, 192, 236, 376, 500, 554, 603, 649, 688, 754, 841, 1000, 1027, 1043, 1053, 1232, 1283, 1400, 1459, 1714, 3149, 3229, 3841, 3860
Zero-point energy: 44.0 kcal/mol
Entropy at 298.15 K (vibrations below 60 cm^-1 counted as 60): 324.5 J/(mol K)
Rotational constants (GHz): 7.912, 2.672, 2.196

## N#CC[C@H](Cl)CC1CC1, C7H10ClN

19
C7H10ClN
H -2.3794 -1.8660 0.0998
C -1.2618 -0.4147 -1.0392
H 1.8636 2.0847 0.2106
Cl -0.8347 -1.6733 -2.2452
C -1.5899 -1.1360 0.2673
H -0.5027 1.4151 -0.2759
H -2.1591 0.0607 -1.4284
H 1.5642 -0.7660 -0.9247
N -2.3628 0.5935 2.0753
C 1.4150 0.1035 1.1015
H 0.0129 1.0451 -1.9146
H 3.1951 0.8607 0.0017
H -0.7092 -1.6624 0.6310
C -0.1438 0.6115 -0.9260
C 1.1520 0.0735 -0.3816
C -2.0289 -0.1855 1.2889
H 0.6513 0.5263 1.7385
H 1.9709 -0.7134 1.5360
C 2.1477 1.0427 0.1847

Frequencies (harmonic, cm-1): 66, 77, 126, 141, 170, 268, 292, 335, 377, 399, 494, 572, 726, 783, 808, 841, 884, 912, 938, 957, 970, 1054, 1066, 1089, 1096, 1146, 1181, 1207, 1217, 1229, 1257, 1286, 1341, 1349, 1390, 1439, 1472, 1475, 1484, 1521, 2297, 3031, 3080, 3085, 3103, 3135, 3141, 3147, 3170, 3228, 3242
Zero-point energy: 98.8 kcal/mol
Entropy at 298.15 K (vibrations below 60 cm^-1 counted as 60): 405.5 J/(mol K)
Rotational constants (GHz): 1.402, 1.201, 0.731

## O=c1ccoc(C(F)F)c1, C6H4F2O2

14
C6H4F2O2
C 0.6971 -0.7356 -0.4309
C 0.1523 -0.1788 0.6590
C 0.3328 -0.2570 -1.7667
C 0.4376 -0.5735 2.0790
H -1.8263 2.1102 -0.4852
F -0.6798 -1.0992 2.6361
C -1.1102 1.3103 -0.5822
H 0.7506 0.2745 2.6872
O 0.7977 -0.7247 -2.7932
C -0.6404 0.8340 -1.7429
F 1.3999 -1.5161 2.1099
O -0.7377 0.8402 0.6337
H -0.9794 1.2571 -2.6754
H 1.4060 -1.5415 -0.3283

Frequencies (harmonic, cm-1): 48, 123, 152, 179, 310, 394, 412, 477, 507, 560, 575, 708, 732, 805, 840, 900, 941, 954, 970, 1055, 1112, 1155, 1214, 1247, 1263, 1372, 1388, 1431, 1461, 1640, 1696, 1739, 3102, 3225, 3238, 3245
Zero-point energy: 58.9 kcal/mol
Entropy at 298.15 K (vibrations below 60 cm^-1 counted as 60): 378.2 J/(mol K)
Rotational constants (GHz): 2.573, 0.938, 0.724

## CC(C)c1cnc(O)nc1, C7H10N2O

20
C7H10N2O
C -0.1611 0.2745 0.1470
N 1.9119 1.4636 0.3049
H -0.5431 -2.0180 1.6052
H -1.8267 1.3992 0.9108
H -1.2255 -0.3305 -2.3095
H 2.8090 3.3865 0.9729
O 1.8887 3.5560 1.2005
C -0.7585 1.3892 0.7243
H 0.1457 -1.4102 -2.0580
H -1.4936 -2.0549 -2.0249
H -1.1022 -3.0449 0.2790
H 1.7843 -0.4264 -0.4794
H -1.9909 -0.7538 0.0203
C -0.4855 -2.1823 0.5301
H 0.5479 -2.4280 0.2817
N -0.0950 2.4886 1.0812
C 1.2087 2.4566 0.8467
C 1.2131 0.3823 -0.0389
C -0.8790 -1.1981 -1.7499
C -0.9483 -0.9494 -0.2441

Frequencies (harmonic, cm-1): 37, 92, 184, 202, 237, 268, 296, 418, 435, 444, 473, 539, 561, 582, 667, 739, 822, 892, 914, 933, 965, 975, 1000, 1055, 1084, 1144, 1169, 1197, 1239, 1265, 1350, 1357, 1367, 1378, 1405, 1424, 1452, 1493, 1498, 1499, 1511, 1518, 1625, 1651, 3032, 3033, 3036, 3106, 3112, 3119, 3121, 3158, 3166, 3805
Zero-point energy: 104.4 kcal/mol
Entropy at 298.15 K (vibrations below 60 cm^-1 counted as 60): 395.3 J/(mol K)
Rotational constants (GHz): 3.454, 0.769, 0.727

## C=CC[C@H]1C[C@H]1CC(C)=O, C9H14O

24
C9H14O
C 0.1213 2.9380 -0.1859
H -0.9100 2.6942 0.0743
H -1.5684 -1.0530 -0.9155
C -1.7419 -0.6200 1.1573
H -1.7890 -2.4499 0.0843
H 0.5777 -2.3503 0.8572
C -1.2586 -1.4941 0.0363
C 0.7664 0.5959 -1.0030
H -2.8123 -0.4439 1.1863
H 0.0984 -0.2067 2.1113
H -0.2755 0.5903 -1.3260
O 1.7617 1.6123 0.9176
H 1.6763 -2.7560 -1.3575
C 1.2097 -0.7502 -0.5047
H 1.3486 0.8891 -1.8843
H 0.4762 3.7432 0.4493
C 0.9138 -1.9949 -1.2938
H 0.3081 -1.8846 -2.1835
C 0.9626 1.7059 0.0125
H 0.1302 3.2452 -1.2317
H -1.4057 0.5443 2.8746
C -0.9735 -0.0684 2.0962
H 2.1613 -0.7259 0.0065
C 0.2227 -1.7605 0.0223

Frequencies (harmonic, cm-1): 46, 57, 90, 128, 142, 156, 208, 277, 314, 354, 395, 454, 473, 560, 595, 606, 775, 803, 833, 866, 872, 920, 946, 956, 974, 1000, 1028, 1035, 1055, 1070, 1092, 1144, 1155, 1166, 1198, 1232, 1258, 1263, 1328, 1331, 1350, 1392, 1425, 1447, 1456, 1460, 1474, 1486, 1489, 1511, 1692, 1777, 3014, 3019, 3040, 3045, 3085, 3112, 3132, 3139, 3155, 3158, 3163, 3183, 3226, 3243
Zero-point energy: 131.3 kcal/mol
Entropy at 298.15 K (vibrations below 60 cm^-1 counted as 60): 434.2 J/(mol K)
Rotational constants (GHz): 1.664, 1.085, 0.817